Electron affinities of radicals (computed, isolated molecules, 298.15 K, ±2 kJ/mol):

radical: anion | electron affinity (kJ/mol)
O=C(O)[C](O)C(=O)OCCO: O=C(O)[C-](O)C(=O)OCCO | 256
[O]C(=O)C(O)C(=O)OCCO: O=C([O-])C(O)C(=O)OCCO | 451